# Bond lengths and angles, computed (isolated molecules, atoms numbered as in the SMILES, hydrogens last)

## COCCc1cccc(CN)c1

bond: length (Å)
C1-O2: 1.408
O2-C3: 1.409
C3-C4: 1.517
C4-C5: 1.503
C5:C6: 1.395
C6:C7: 1.390
C7:C8: 1.390
C8:C9: 1.394
C9-C10: 1.508
C10-N11: 1.466
C9:C12: 1.394
C12:C5: 1.394

angle: value (degrees)
C1-O2-C3: 111.6
O2-C3-C4: 108.4
C3-C4-C5: 111.2
C4-C5-C6: 120.7
C4-C5-C12: 120.6
C6-C5-C12: 118.6
C5-C6-C7: 120.5
C6-C7-C8: 120.1
C7-C8-C9: 120.4
C8-C9-C10: 120.8
C8-C9-C12: 118.7
C10-C9-C12: 120.4
C9-C10-N11: 114.7
C9-C12-C5: 121.7

## CC(C)(C)[C@@H]1Cc2[nH]ncc2N1

bond: length (Å)
C1-C2: 1.527
C2-C3: 1.528
C2-C4: 1.527
C2-C5: 1.534
C5-C6: 1.561
C6-C7: 1.490
C7:N8: 1.352
N8:N9: 1.349
N9:C10: 1.339
C10:C11: 1.405
C11-N12: 1.413
N12-C5: 1.494
C11:C7: 1.363

angle: value (degrees)
C1-C2-C3: 109.0
C1-C2-C4: 110.1
C1-C2-C5: 111.5
C3-C2-C4: 109.1
C3-C2-C5: 108.3
C4-C2-C5: 108.8
C2-C5-C6: 115.5
C2-C5-N12: 112.0
C6-C5-N12: 106.3
C5-C6-C7: 99.7
C6-C7-N8: 140.9
C6-C7-C11: 111.7
N8-C7-C11: 106.8
C7-N8-N9: 111.8

## C=C(C)COC(=O)OCc1cccs1

bond: length (Å)
C1=C2: 1.333
C2-C3: 1.498
C2-C4: 1.495
C4-O5: 1.442
O5-C6: 1.329
C6=O7: 1.204
C6-O8: 1.334
O8-C9: 1.443
C9-C10: 1.489
C10:C11: 1.369
C11:C12: 1.420
C12:C13: 1.367
C13:S14: 1.708
S14:C10: 1.719

angle: value (degrees)
C1-C2-C3: 123.4
C1-C2-C4: 120.1
C3-C2-C4: 116.4
C2-C4-O5: 107.6
C4-O5-C6: 114.0
O5-C6-O7: 125.9
O5-C6-O8: 108.0
O7-C6-O8: 126.1
C6-O8-C9: 114.3
O8-C9-C10: 111.8
C9-C10-C11: 127.9
C9-C10-S14: 121.0
C11-C10-S14: 111.0
C10-C11-C12: 112.7

## CSc1c(C(=O)O)cc(C)c([Si](C)(C)C)c1S(N)(=O)=O

bond: length (Å)
C1-S2: 1.807
S2-C3: 1.778
C3:C4: 1.396
C4-C5: 1.493
C5=O6: 1.202
C5-O7: 1.346
C4:C8: 1.386
C8:C9: 1.392
C9-C10: 1.507
C9:C11: 1.413
C11-Si12: 1.932
Si12-C13: 1.872
Si12-C14: 1.885
Si12-C15: 1.864
C11:C16: 1.413
C16-S17: 1.794
S17-N18: 1.623
S17=O19: 1.429
S17=O20: 1.426
C16:C3: 1.406

angle: value (degrees)
C1-S2-C3: 100.5
S2-C3-C4: 117.9
S2-C3-C16: 124.2
C4-C3-C16: 117.8
C3-C4-C5: 123.0
C3-C4-C8: 119.9
C5-C4-C8: 117.0
C4-C5-O6: 124.2
C4-C5-O7: 112.5
O6-C5-O7: 123.1
C4-C8-C9: 121.5
C8-C9-C10: 116.4
C8-C9-C11: 120.3
C10-C9-C11: 123.2

## CO[C@@H](Sc1c(/C=N/O)cccc1[Si](C)(C)CC#N)n1cncn1

bond: length (Å)
C1-O2: 1.427
O2-C3: 1.387
C3-S4: 1.816
S4-C5: 1.780
C5:C6: 1.405
C6-C7: 1.468
C7=N8: 1.278
N8-O9: 1.394
C6:C10: 1.399
C10:C11: 1.382
C11:C12: 1.392
C12:C13: 1.399
C13-Si14: 1.886
Si14-C15: 1.864
Si14-C16: 1.860
Si14-C17: 1.898
C17-C18: 1.453
C18#N19: 1.158
C3-N20: 1.446
N20:C21: 1.348
C21:N22: 1.316
N22:C23: 1.361
C23:N24: 1.320
C13:C5: 1.408
N24:N20: 1.355

angle: value (degrees)
C1-O2-C3: 112.0
O2-C3-S4: 109.1
O2-C3-N20: 111.6
S4-C3-N20: 107.5
C3-S4-C5: 99.6
S4-C5-C6: 119.4
S4-C5-C13: 119.1
C6-C5-C13: 121.5
C5-C6-C7: 121.5
C5-C6-C10: 119.0
C7-C6-C10: 119.5
C6-C7-N8: 119.5
C7-N8-O9: 110.4
C6-C10-C11: 120.4

## CO[C@@H](Sc1c(/C=N\O)cccc1[Si](C)(C)CC#N)n1cncn1

bond: length (Å)
C1-O2: 1.423
O2-C3: 1.383
C3-S4: 1.832
S4-C5: 1.775
C5:C6: 1.406
C6-C7: 1.473
C7=N8: 1.281
N8-O9: 1.402
C6:C10: 1.398
C10:C11: 1.384
C11:C12: 1.391
C12:C13: 1.399
C13-Si14: 1.888
Si14-C15: 1.864
Si14-C16: 1.866
Si14-C17: 1.895
C17-C18: 1.451
C18#N19: 1.158
C3-N20: 1.438
N20:C21: 1.351
C21:N22: 1.315
N22:C23: 1.364
C23:N24: 1.320
C13:C5: 1.407
N24:N20: 1.354

angle: value (degrees)
C1-O2-C3: 112.6
O2-C3-S4: 103.1
O2-C3-N20: 113.3
S4-C3-N20: 112.9
C3-S4-C5: 100.9
S4-C5-C6: 120.0
S4-C5-C13: 118.4
C6-C5-C13: 121.6
C5-C6-C7: 119.3
C5-C6-C10: 119.1
C7-C6-C10: 121.5
C6-C7-N8: 130.4
C7-N8-O9: 112.8
C6-C10-C11: 120.1